# Bond dissociation enthalpies (computed, gas phase, 298.15 K, machine-learned potential, ±0.5 kcal/mol)

## N#Cc1cnccc1S

bond: radicals formed, bond dissociation enthalpy (kcal/mol)
- C-C: [C]#N + Sc1[c]cncc1, 133.9
- C-S: N#Cc1[c]ccnc1 + sulfanyl radical ([SH]), 90.6
- C-H: N#Cc1[c]nccc1S + hydrogen atom ([H]), 108.3
- C-H: N#Cc1cn[c]cc1S + hydrogen atom ([H]), 108.3
- C-H: N#Cc1cnc[c]c1S + hydrogen atom ([H]), 114.5
- S-H: N#Cc1cnccc1[S] + hydrogen atom ([H]), 87.0

## C#Cc1c[nH]c(OC(C)=O)n1

- C-C: [C]#C + CC(=O)Oc1n[c]c[nH]1, 144.7
- C-O: C#Cc1c[nH][c]n1 + CC([O])=O, 106.3
- C-O: C#Cc1c[nH]c([O])n1 + acetyl radical (C[C]=O), 65.7
- C-C: C#Cc1c[nH]c(O[C]=O)n1 + methyl radical ([CH3]), 96.9
- C-H: [C]#Cc1c[nH]c(OC(C)=O)n1 + hydrogen atom ([H]), 128.0
- C-H: C#Cc1[c][nH]c(OC(C)=O)n1 + hydrogen atom ([H]), 121.3
- N-H: C#CC1=C[N]C(OC(C)=O)=N1 + hydrogen atom ([H]), 91.6
- C-H: C#Cc1c[nH]c(OC([CH2])=O)n1 + hydrogen atom ([H]), 98.1

## COCC1=CCCC1c1ccc(OC)cc1

- C-O: methyl radical ([CH3]) + COc1ccc(C2CCC=C2C[O])cc1, 83.8
- C-O: methoxy radical (C[O]) + [CH2]C1=CCCC1c1ccc(OC)cc1, 70.8
- C-C: [CH2]OC + COc1ccc(C2[C]=CCC2)cc1, 102.5
- C-C: COCC1=CCC[CH]1 + COc1cc[c]cc1, 90.1
- C-O: COCC1=CCCC1c1cc[c]cc1 + methoxy radical (C[O]), 101.6
- C-O: COCC1=CCCC1c1ccc([O])cc1 + methyl radical ([CH3]), 63.2
- C-H: [CH2]OCC1=CCCC1c1ccc(OC)cc1 + hydrogen atom ([H]), 96.1
- C-H: CO[CH]C1=CCCC1c1ccc(OC)cc1 + hydrogen atom ([H]), 81.8
- C-H: COCC1=[C]CCC1c1ccc(OC)cc1 + hydrogen atom ([H]), 113.7
- C-H: COCC1=C[CH]CC1c1ccc(OC)cc1 + hydrogen atom ([H]), 84.3
- C-H: COCC1=CC[CH]C1c1ccc(OC)cc1 + hydrogen atom ([H]), 97.0
- C-H: COCC1=CCC[C]1c1ccc(OC)cc1 + hydrogen atom ([H]), 79.3
- C-H: COCC1=CCCC1c1[c]cc(OC)cc1 + hydrogen atom ([H]), 112.1
- C-H: COCC1=CCCC1c1c[c]c(OC)cc1 + hydrogen atom ([H]), 112.5
- C-H: [CH2]Oc1ccc(C2CCC=C2COC)cc1 + hydrogen atom ([H]), 97.7

## C1CSC23CCOCC2CCC3C1

- C-H: [CH]1CSC23CCOCC2CCC3C1 + hydrogen atom ([H]), 97.5
- C-H: [CH]1CCC2CCC3COCCC23S1 + hydrogen atom ([H]), 93.3
- C-H: [CH]1COCC2CCC3CCCSC132 + hydrogen atom ([H]), 96.0
- C-H: [CH]1CC23SCCCC2CCC3CO1 + hydrogen atom ([H]), 94.2
- C-H: [CH]1OCCC23SCCCC2CCC13 + hydrogen atom ([H]), 93.0
- C-H: C1CSC23CCOC[C]2CCC3C1 + hydrogen atom ([H]), 96.7
- C-H: [CH]1CC2CCCSC23CCOCC13 + hydrogen atom ([H]), 95.5
- C-H: [CH]1CC2COCCC23SCCCC13 + hydrogen atom ([H]), 95.6
- C-H: C1CSC23CCOCC2CC[C]3C1 + hydrogen atom ([H]), 94.2
- C-H: [CH]1CCSC23CCOCC2CCC13 + hydrogen atom ([H]), 99.0

## c1cc2c(o1)CCOC2

- C-H: [c]1cc2c(o1)CCOC2 + hydrogen atom ([H]), 119.8
- C-H: [c]1coc2c1COCC2 + hydrogen atom ([H]), 119.6
- C-H: [CH]1COCc2ccoc21 + hydrogen atom ([H]), 86.2
- C-H: [CH]1Cc2occc2CO1 + hydrogen atom ([H]), 96.9
- C-H: [CH]1OCCc2occc21 + hydrogen atom ([H]), 85.9

## C=CC(CC(C=C)C1CO1)c1ccc(N)cc1

- C-C: vinyl radical ([CH]=C) + C=CC(C[CH]c1ccc(N)cc1)C1CO1, 87.8
- C-C: C=C[CH]c1ccc(N)cc1 + [CH2]C(C=C)C1CO1, 68.2
- C-C: [CH2]C(C=C)c1ccc(N)cc1 + C=C[CH]C1CO1, 75.3
- C-C: C=CC(C[CH]C1CO1)c1ccc(N)cc1 + vinyl radical ([CH]=C), 98.4
- C-C: C=C[CH]CC(C=C)c1ccc(N)cc1 + [CH]1CO1, 82.3
- C-C: C=C[CH]CC(C=C)C1CO1 + Nc1cc[c]cc1, 89.3
- C-N: C=CC(CC(C=C)C1CO1)c1cc[c]cc1 + amino radical ([NH2]), 104.4
- C-H: [CH]=CC(CC(C=C)C1CO1)c1ccc(N)cc1 + hydrogen atom ([H]), 111.5
- C-H: C=[C]C(CC(C=C)C1CO1)c1ccc(N)cc1 + hydrogen atom ([H]), 108.3
- C-H: C=C[C](CC(C=C)C1CO1)c1ccc(N)cc1 + hydrogen atom ([H]), 82.1
- C-H: C=CC([CH]C(C=C)C1CO1)c1ccc(N)cc1 + hydrogen atom ([H]), 100.1
- C-H: C=C[C](CC(C=C)c1ccc(N)cc1)C1CO1 + hydrogen atom ([H]), 81.9
- C-H: C=[C]C(CC(C=C)c1ccc(N)cc1)C1CO1 + hydrogen atom ([H]), 108.4
- C-H: [CH]=CC(CC(C=C)c1ccc(N)cc1)C1CO1 + hydrogen atom ([H]), 111.5
- C-H: C=CC(CC(C=C)c1ccc(N)cc1)[C]1CO1 + hydrogen atom ([H]), 102.6
- C-H: C=CC(CC(C=C)C1[CH]O1)c1ccc(N)cc1 + hydrogen atom ([H]), 104.7
- C-H: C=CC(CC(C=C)C1CO1)c1[c]cc(N)cc1 + hydrogen atom ([H]), 112.3
- C-H: C=CC(CC(C=C)C1CO1)c1c[c]c(N)cc1 + hydrogen atom ([H]), 113.4
- N-H: C=CC(CC(C=C)C1CO1)c1ccc([NH])cc1 + hydrogen atom ([H]), 90.2